# Calculated conformers (gas phase, atoms numbered as in the SMILES, hydrogens last, ±0.004 eV)

## C#C[C@@H]1C[C@@H](C(F)(F)F)CCCc2ncccc21

conformer: shape | energy above the lowest (eV)
- 1: C4-C5-C6-F7 -174° | 0.000
- 2: C4-C5-C6-F7 63° | 0.074

## N[C@@]1(OCCC[C@@H]2CCCCOC2)Cc2cnnnc2[C@@H]1C(=O)O

- 1: H25-N1-C2-O3 55°; N1-C2-O3-C4 56°; C2-O3-C4-C5 133°; O3-C4-C5-C6 64°; C4-C5-C6-C7 -79° | 0.000
- 2: H25-N1-C2-O3 -172°; N1-C2-O3-C4 51°; C2-O3-C4-C5 163°; O3-C4-C5-C6 -58°; C4-C5-C6-C7 -56°; hydrogen bond O24-H···O3 1.77 Å | 0.059
- 3: H25-N1-C2-O3 -54°; N1-C2-O3-C4 173°; C2-O3-C4-C5 176°; O3-C4-C5-C6 178°; C4-C5-C6-C7 64° | 0.099
- 4: H25-N1-C2-O3 57°; N1-C2-O3-C4 50°; C2-O3-C4-C5 163°; O3-C4-C5-C6 52°; C4-C5-C6-C7 58° | 0.121
- 5: H25-N1-C2-O3 76°; N1-C2-O3-C4 -45°; C2-O3-C4-C5 173°; O3-C4-C5-C6 165°; C4-C5-C6-C7 -100°; hydrogen bond O24-H···O12 1.81 Å | 0.126

## N[C@@]1(OCCC[C@H]2CCCCOC2)Cc2cnnnc2[C@@H]1C(=O)O

- 1: H25-N1-C2-O3 169°; N1-C2-O3-C4 -49°; C2-O3-C4-C5 -171°; O3-C4-C5-C6 -62°; C4-C5-C6-C7 -178° | 0.000
- 2: H25-N1-C2-O3 -172°; N1-C2-O3-C4 63°; C2-O3-C4-C5 -177°; O3-C4-C5-C6 64°; C4-C5-C6-C7 -177° | 0.014
- 3: H25-N1-C2-O3 68°; N1-C2-O3-C4 63°; C2-O3-C4-C5 -178°; O3-C4-C5-C6 -177°; C4-C5-C6-C7 -61° | 0.035
- 4: H25-N1-C2-O3 168°; N1-C2-O3-C4 -50°; C2-O3-C4-C5 109°; O3-C4-C5-C6 59°; C4-C5-C6-C7 -175° | 0.041
- 5: H25-N1-C2-O3 -56°; N1-C2-O3-C4 -47°; C2-O3-C4-C5 -171°; O3-C4-C5-C6 -81°; C4-C5-C6-C7 54° | 0.060